Deprotonation enthalpies (computed, gas phase, 298.15 K, from a machine-learned potential, ±1.9 kJ/mol)

CCC(C)O:

ion formed: atom | deprotonation enthalpy (kJ/mol)
CCC(C)[O-]: O | 1569.5

CNC(=O)OCC(=O)O:

CNC(=O)OCC(=O)[O-]: O | 1409.1
C[N-]C(=O)OCC(=O)O: N | 1427.1
CNC(=O)O[CH-]C(=O)O: C | 1532.7

O=C(C=CCO)CO:

O=C(C=CCO)[CH-]O: C | 1438.8
O=C(C=CC[O-])CO: O | 1472.4
O=C(C=CCO)C[O-]: O | 1528.7

CSc1cc(N)n[nH]1:

CSc1cc(N)n[n-]1: N | 1461.1
CSc1cc([NH-])n[nH]1: N | 1548.9